Calculated conformers (isolated molecules, atoms numbered as in the SMILES, hydrogens last, ±0.1 kcal/mol)

CC(F)(F)[C@H]1C[C@H](Br)[C@H]2C[C@H](NO)[C@]2(S)[C@H]1Br:

conformer	shape	ΔE (kcal/mol)
1	C1-C2-C5-C6 -53°; C10-C11-N12-O13 173°; C11-N12-O13-H30 125°; C11-C14-S15-H31 -69°	0.00
2	C1-C2-C5-C6 175°; C10-C11-N12-O13 173°; C11-N12-O13-H30 130°; C11-C14-S15-H31 -68°	0.55
3	C1-C2-C5-C6 64°; C10-C11-N12-O13 172°; C11-N12-O13-H30 125°; C11-C14-S15-H31 -73°	1.43
4	C1-C2-C5-C6 177°; C10-C11-N12-O13 -162°; C11-N12-O13-H30 -121°; C11-C14-S15-H31 -72°	1.57
5	C1-C2-C5-C6 -168°; C10-C11-N12-O13 -56°; C11-N12-O13-H30 127°; C11-C14-S15-H31 155°; C2 on C5 axial; Br8 on C7 equatorial; C10 on C9 equatorial; C11 on C14 equatorial; S15 on C14 axial; Br17 on C16 equatorial	1.89

CC(F)(F)[C@H]1C[C@H](Br)[C@H]2C[C@H](NO)[C@@]2(S)[C@@H]1Br:

conformer	shape	ΔE (kcal/mol)
1	C1-C2-C5-C6 179°; C10-C11-N12-O13 -49°; C11-N12-O13-H30 126°; C11-C14-S15-H31 -68°	0.00
2	C1-C2-C5-C6 180°; C10-C11-N12-O13 -33°; C11-N12-O13-H30 -104°; C11-C14-S15-H31 68°	0.26
3	C1-C2-C5-C6 179°; C10-C11-N12-O13 172°; C11-N12-O13-H30 93°; C11-C14-S15-H31 -69°	0.32
4	C1-C2-C5-C6 71°; C10-C11-N12-O13 -49°; C11-N12-O13-H30 127°; C11-C14-S15-H31 -68°	1.08
5	C1-C2-C5-C6 70°; C10-C11-N12-O13 -34°; C11-N12-O13-H30 -104°; C11-C14-S15-H31 71°	1.30